Calculated isomers (gas phase, 298.15 K, ±1.3 kJ/mol)

C16H24N2O:

| isomer | relative enthalpy (kJ/mol) |
| --- | --- |
| CCOc1cnccc1C[C@@]12CCCC[C@@H]1CCN2 | 0 |
| CCOc1cnccc1C[C@@]12CCCC[C@H]1CCN2 | 15 |

C11H19Cl:

| isomer | relative enthalpy (kJ/mol) |
| --- | --- |
| CC(C)(C)[C@@H]1CCC=C[C@H]1CCl | 0 |
| CC(C)(C)[C@@H]1CCC=C[C@@H]1CCl | 7 |

C4H8OSSi:

| isomer | relative enthalpy (kJ/mol) |
| --- | --- |
| CC(=O)C(=S)C[SiH3] | 0 |
| C[S@@](=O)C#CC[SiH3] | 209 |

C14H24N5O2P:

| isomer | relative enthalpy (kJ/mol) |
| --- | --- |
| CP(C)[C@@H]1[C@@H]2[C@H](N)CC[C@@H]2OC[C@@H]1NC(=O)Nc1cc[nH]n1 | 0 |
| CP(C)[C@@H]1[C@@H]2[C@H](N)CC[C@@H]2OC[C@H]1NC(=O)Nc1cc[nH]n1 | 12 |
| CP(C)[C@@H]1[C@@H]2[C@H](N)CC[C@H]2OC[C@H]1NC(=O)Nc1cc[nH]n1 | 30 |
| CP(C)[C@@H]1[C@@H]2[C@@H](N)CC[C@H]2OC[C@@H]1NC(=O)Nc1cc[nH]n1 | 38 |